Reaction enthalpies from bond strengths, calculated (isolated molecules, 298.15 K, bond dissociation enthalpies in kJ/mol, ±2 kJ/mol):

CC(C)C1CC(F)OC1=O + N -> NC1CC(F)OC1=O + CCC
Broken: C-C in CC(C)C1CC(F)OC1=O 351, N-H in N 449
Formed: C-N in NC1CC(F)OC1=O 342, C-H in CCC 412
ΔH = 800 - 754 = 46 kJ/mol